Computed bonds broken and formed (isolated molecules, 298.15 K, bond dissociation enthalpies in kJ/mol, ±2 kJ/mol)

CP(C)C=CC(=O)CC(C)(C)C + C -> CC(=O)C=CP(C)C + CC(C)(C)C: ΔH 4 kJ/mol
  broken: C-C in CP(C)C=CC(=O)CC(C)(C)C 348, C-H in C 438
  formed: C-C in CC(=O)C=CP(C)C 353, C-H in CC(C)(C)C 429